Computed bond dissociation enthalpies (isolated molecules, 298.15 K, some bonds left out, from a machine-learned potential, ±0.02 eV)

**COc1cscc1C(N)=O**

{"bond": "C-H", "radicals_formed": "COc1cs[c]c1C(N)=O + [H] (hydrogen atom)", "bond_dissociation_enthalpy_ev": 5.198}
{"bond": "C-H", "radicals_formed": "COc1[c]scc1C(N)=O + [H] (hydrogen atom)", "bond_dissociation_enthalpy_ev": 5.127}
{"bond": "N-H", "radicals_formed": "COc1cscc1C([NH])=O + [H] (hydrogen atom)", "bond_dissociation_enthalpy_ev": 4.986}
{"bond": "C-C", "radicals_formed": "COc1[c]csc1 + N[C]=O", "bond_dissociation_enthalpy_ev": 4.643}
{"bond": "C-O", "radicals_formed": "C[O] (methoxy radical) + NC(=O)c1[c]csc1", "bond_dissociation_enthalpy_ev": 4.512}
{"bond": "C-N", "radicals_formed": "COc1cscc1[C]=O + [NH2] (amino radical)", "bond_dissociation_enthalpy_ev": 4.396}
{"bond": "C-H", "radicals_formed": "[CH2]Oc1cscc1C(N)=O + [H] (hydrogen atom)", "bond_dissociation_enthalpy_ev": 4.288}
{"bond": "C-O", "radicals_formed": "[CH3] (methyl radical) + NC(=O)c1cscc1[O]", "bond_dissociation_enthalpy_ev": 2.574}

**C=C(C=COC)C(C)C**

{"bond": "C-C", "radicals_formed": "C=[C]C(C)C + [CH]=COC", "bond_dissociation_enthalpy_ev": 4.884}
{"bond": "C-H", "radicals_formed": "[CH]=C(C=COC)C(C)C + [H] (hydrogen atom)", "bond_dissociation_enthalpy_ev": 4.870}
{"bond": "C-H", "radicals_formed": "C=C(C=[C]OC)C(C)C + [H] (hydrogen atom)", "bond_dissociation_enthalpy_ev": 4.714}
{"bond": "C-H", "radicals_formed": "C=C([C]=COC)C(C)C + [H] (hydrogen atom)", "bond_dissociation_enthalpy_ev": 4.435}
{"bond": "C-H", "radicals_formed": "[CH2]C(C)C(=C)C=COC + [H] (hydrogen atom)", "bond_dissociation_enthalpy_ev": 4.408}
{"bond": "C-O", "radicals_formed": "[CH]=CC(=C)C(C)C + C[O] (methoxy radical)", "bond_dissociation_enthalpy_ev": 4.329}
{"bond": "C-H", "radicals_formed": "[CH2]OC=CC(=C)C(C)C + [H] (hydrogen atom)", "bond_dissociation_enthalpy_ev": 4.257}
{"bond": "C-C", "radicals_formed": "C=[C]C=COC + C[CH]C (isopropyl radical)", "bond_dissociation_enthalpy_ev": 3.909}
{"bond": "C-H", "radicals_formed": "C=C(C=COC)[C](C)C + [H] (hydrogen atom)", "bond_dissociation_enthalpy_ev": 3.790}
{"bond": "C-C", "radicals_formed": "C=C([CH]C)C=COC + [CH3] (methyl radical)", "bond_dissociation_enthalpy_ev": 3.306}
{"bond": "C-O", "radicals_formed": "C=C(C=C[O])C(C)C + [CH3] (methyl radical)", "bond_dissociation_enthalpy_ev": 2.391}

**COC(=O)CNC(=O)C(N)CO**

{"bond": "N-H", "radicals_formed": "COC(=O)C[N]C(=O)C(N)CO + [H] (hydrogen atom)", "bond_dissociation_enthalpy_ev": 4.827}
{"bond": "O-H", "radicals_formed": "COC(=O)CNC(=O)C(N)C[O] + [H] (hydrogen atom)", "bond_dissociation_enthalpy_ev": 4.691}
{"bond": "N-H", "radicals_formed": "COC(=O)CNC(=O)C([NH])CO + [H] (hydrogen atom)", "bond_dissociation_enthalpy_ev": 4.401}
{"bond": "C-O", "radicals_formed": "C[O] (methoxy radical) + NC(CO)C(=O)NC[C]=O", "bond_dissociation_enthalpy_ev": 4.365}
{"bond": "C-H", "radicals_formed": "[CH2]OC(=O)CNC(=O)C(N)CO + [H] (hydrogen atom)", "bond_dissociation_enthalpy_ev": 4.332}
{"bond": "C-N", "radicals_formed": "COC(=O)C[NH] + NC([C]=O)CO", "bond_dissociation_enthalpy_ev": 4.318}
{"bond": "C-O", "radicals_formed": "[CH2]C(N)C(=O)NCC(=O)OC + [OH] (hydroxyl radical)", "bond_dissociation_enthalpy_ev": 4.235}
{"bond": "C-N", "radicals_formed": "[CH2]C(=O)OC + [NH]C(=O)C(N)CO", "bond_dissociation_enthalpy_ev": 4.116}
{"bond": "C-H", "radicals_formed": "COC(=O)CNC(=O)C(N)[CH]O + [H] (hydrogen atom)", "bond_dissociation_enthalpy_ev": 4.070}
{"bond": "C-H", "radicals_formed": "COC(=O)[CH]NC(=O)C(N)CO + [H] (hydrogen atom)", "bond_dissociation_enthalpy_ev": 3.741}
{"bond": "C-C", "radicals_formed": "CO[C]=O + [CH2]NC(=O)C(N)CO", "bond_dissociation_enthalpy_ev": 3.732}
{"bond": "C-H", "radicals_formed": "COC(=O)CNC(=O)[C](N)CO + [H] (hydrogen atom)", "bond_dissociation_enthalpy_ev": 3.711}
{"bond": "C-C", "radicals_formed": "COC(=O)CN[C]=O + N[CH]CO", "bond_dissociation_enthalpy_ev": 3.684}
{"bond": "C-N", "radicals_formed": "COC(=O)CNC(=O)[CH]CO + [NH2] (amino radical)", "bond_dissociation_enthalpy_ev": 3.642}
{"bond": "C-C", "radicals_formed": "COC(=O)CNC(=O)[CH]N + [CH2]O", "bond_dissociation_enthalpy_ev": 3.341}

**C#Cc1cc(C=O)cc(Cc2ccccc2)c1**

{"bond": "C-C", "radicals_formed": "[C]#C + O=Cc1c[c]cc(Cc2ccccc2)c1", "bond_dissociation_enthalpy_ev": 6.050}
{"bond": "C-H", "radicals_formed": "[C]#Cc1cc(C=O)cc(Cc2ccccc2)c1 + [H] (hydrogen atom)", "bond_dissociation_enthalpy_ev": 5.701}
{"bond": "C-H", "radicals_formed": "C#Cc1[c]c(C=O)cc(Cc2ccccc2)c1 + [H] (hydrogen atom)", "bond_dissociation_enthalpy_ev": 4.983}
{"bond": "C-H", "radicals_formed": "C#Cc1[c]c(Cc2ccccc2)cc(C=O)c1 + [H] (hydrogen atom)", "bond_dissociation_enthalpy_ev": 4.949}
{"bond": "C-H", "radicals_formed": "C#Cc1cc(C=O)[c]c(Cc2ccccc2)c1 + [H] (hydrogen atom)", "bond_dissociation_enthalpy_ev": 4.948}
{"bond": "C-H", "radicals_formed": "C#Cc1cc(C=O)cc(Cc2cc[c]cc2)c1 + [H] (hydrogen atom)", "bond_dissociation_enthalpy_ev": 4.899}
{"bond": "C-H", "radicals_formed": "C#Cc1cc(C=O)cc(Cc2[c]cccc2)c1 + [H] (hydrogen atom)", "bond_dissociation_enthalpy_ev": 4.885}
{"bond": "C-H", "radicals_formed": "C#Cc1cc(C=O)cc(Cc2c[c]ccc2)c1 + [H] (hydrogen atom)", "bond_dissociation_enthalpy_ev": 4.884}
{"bond": "C-C", "radicals_formed": "C#Cc1c[c]cc(Cc2ccccc2)c1 + [CH]=O (formyl radical)", "bond_dissociation_enthalpy_ev": 4.292}
{"bond": "C-C", "radicals_formed": "C#Cc1c[c]cc(C=O)c1 + [CH2]c1ccccc1 (benzyl radical)", "bond_dissociation_enthalpy_ev": 3.966}
{"bond": "C-C", "radicals_formed": "C#Cc1cc([CH2])cc(C=O)c1 + [c]1ccccc1 (phenyl radical)", "bond_dissociation_enthalpy_ev": 3.958}
{"bond": "C-H", "radicals_formed": "C#Cc1cc([C]=O)cc(Cc2ccccc2)c1 + [H] (hydrogen atom)", "bond_dissociation_enthalpy_ev": 3.954}
{"bond": "C-H", "radicals_formed": "C#Cc1cc([CH]c2ccccc2)cc(C=O)c1 + [H] (hydrogen atom)", "bond_dissociation_enthalpy_ev": 3.622}

**C1NC2CCSCC2O1**

{"bond": "C-H", "radicals_formed": "[CH]1CSCC2OCNC12 + [H] (hydrogen atom)", "bond_dissociation_enthalpy_ev": 4.295}
{"bond": "C-H", "radicals_formed": "C1NC2CCSC[C]2O1 + [H] (hydrogen atom)", "bond_dissociation_enthalpy_ev": 4.052}
{"bond": "C-H", "radicals_formed": "[CH]1NC2CCSCC2O1 + [H] (hydrogen atom)", "bond_dissociation_enthalpy_ev": 4.036}
{"bond": "C-H", "radicals_formed": "C1N[C]2CCSCC2O1 + [H] (hydrogen atom)", "bond_dissociation_enthalpy_ev": 4.018}
{"bond": "C-H", "radicals_formed": "[CH]1SCCC2NCOC12 + [H] (hydrogen atom)", "bond_dissociation_enthalpy_ev": 4.017}
{"bond": "N-H", "radicals_formed": "C1[N]C2CCSCC2O1 + [H] (hydrogen atom)", "bond_dissociation_enthalpy_ev": 3.983}
{"bond": "C-H", "radicals_formed": "[CH]1CC2NCOC2CS1 + [H] (hydrogen atom)", "bond_dissociation_enthalpy_ev": 3.954}

**CC(Cc1ccccc1)N=O**

{"bond": "C-H", "radicals_formed": "CC(Cc1cc[c]cc1)N=O + [H] (hydrogen atom)", "bond_dissociation_enthalpy_ev": 4.899}
{"bond": "C-H", "radicals_formed": "CC(Cc1c[c]ccc1)N=O + [H] (hydrogen atom)", "bond_dissociation_enthalpy_ev": 4.883}
{"bond": "C-H", "radicals_formed": "CC(Cc1[c]cccc1)N=O + [H] (hydrogen atom)", "bond_dissociation_enthalpy_ev": 4.879}
{"bond": "C-H", "radicals_formed": "CC([CH]c1ccccc1)N=O + [H] (hydrogen atom)", "bond_dissociation_enthalpy_ev": 3.763}
{"bond": "C-H", "radicals_formed": "C[C](Cc1ccccc1)N=O + [H] (hydrogen atom)", "bond_dissociation_enthalpy_ev": 2.928}
{"bond": "C-C", "radicals_formed": "[CH3] (methyl radical) + O=N[CH]Cc1ccccc1", "bond_dissociation_enthalpy_ev": 2.615}
{"bond": "C-C", "radicals_formed": "C[CH]N=O + [CH2]c1ccccc1 (benzyl radical)", "bond_dissociation_enthalpy_ev": 2.051}
{"bond": "C-N", "radicals_formed": "C[CH]Cc1ccccc1 + [N]=O", "bond_dissociation_enthalpy_ev": 1.762}